# Conformers, computed (isolated molecules, atoms numbered as in the SMILES, hydrogens last, ±0.004 eV)

## COCCOCOCc1ccc(C#N)cc1

| conformer | shape | energy above the lowest (eV) |
| --- | --- | --- |
| 1 | C1-O2-C3-C4 -179°; O2-C3-C4-O5 70°; C3-C4-O5-C6 -163°; C4-O5-C6-O7 64°; O5-C6-O7-C8 52° | 0.000 |
| 2 | C1-O2-C3-C4 71°; O2-C3-C4-O5 65°; C3-C4-O5-C6 -139°; C4-O5-C6-O7 68°; O5-C6-O7-C8 64° | 0.051 |
| 3 | C1-O2-C3-C4 176°; O2-C3-C4-O5 -72°; C3-C4-O5-C6 173°; C4-O5-C6-O7 66°; O5-C6-O7-C8 64° | 0.057 |
| 4 | C1-O2-C3-C4 -99°; O2-C3-C4-O5 68°; C3-C4-O5-C6 -163°; C4-O5-C6-O7 64°; O5-C6-O7-C8 58° | 0.071 |
| 5 | C1-O2-C3-C4 166°; O2-C3-C4-O5 -83°; C3-C4-O5-C6 60°; C4-O5-C6-O7 -86°; O5-C6-O7-C8 -66° | 0.074 |

## CCc1cnc(C(=O)N/C=N/C2CCCCC2)s1

| conformer | shape | energy above the lowest (eV) |
| --- | --- | --- |
| 1 | C1-C2-C3-C4 -116°; N5-C6-C7-O8 180°; C6-C7-N9-C10 -178°; C7-N9-C10-N11 -180°; C10-N11-C12-C13 119°; N11 on C12 equatorial | 0.000 |
| 2 | C1-C2-C3-C4 3°; N5-C6-C7-O8 -179°; C6-C7-N9-C10 180°; C7-N9-C10-N11 -179°; C10-N11-C12-C13 -1°; N11 on C12 equatorial | 0.092 |
| 3 | C1-C2-C3-C4 1°; N5-C6-C7-O8 -177°; C6-C7-N9-C10 2°; C7-N9-C10-N11 179°; C10-N11-C12-C13 119°; N11 on C12 equatorial | 0.219 |
| 4 | C1-C2-C3-C4 59°; N5-C6-C7-O8 177°; C6-C7-N9-C10 -3°; C7-N9-C10-N11 179°; C10-N11-C12-C13 117°; N11 on C12 equatorial | 0.244 |
| 5 | C1-C2-C3-C4 -117°; N5-C6-C7-O8 180°; C6-C7-N9-C10 -179°; C7-N9-C10-N11 179°; C10-N11-C12-C13 -126° | 0.271 |

## c1ccc(CN2CCNCC2)cc1

| conformer | shape | energy above the lowest (eV) |
| --- | --- | --- |
| 1 | C3-C4-C5-N6 -57°; C4-C5-N6-C7 172°; C5 on N6 equatorial | 0.000 |
| 2 | C3-C4-C5-N6 90°; C4-C5-N6-C7 68°; C5 on N6 axial | 0.271 |
| 3 | C3-C4-C5-N6 -56°; C4-C5-N6-C7 -65° | 0.286 |
| 4 | C3-C4-C5-N6 86°; C4-C5-N6-C7 64° | 0.336 |

## CS/C=C/OCCl

| conformer | shape | energy above the lowest (eV) |
| --- | --- | --- |
| 1 | C1-S2-C3-C4 122°; C3-C4-O5-C6 -5°; C4-O5-C6-Cl7 77° | 0.000 |
| 2 | C1-S2-C3-C4 121°; C3-C4-O5-C6 164°; C4-O5-C6-Cl7 -73° | 0.038 |
| 3 | C1-S2-C3-C4 -124°; C3-C4-O5-C6 -168°; C4-O5-C6-Cl7 72° | 0.038 |
| 4 | C1-S2-C3-C4 -179°; C3-C4-O5-C6 0°; C4-O5-C6-Cl7 -180° | 0.231 |

## CS/C=C\OCCl

| conformer | shape | energy above the lowest (eV) |
| --- | --- | --- |
| 1 | C1-S2-C3-C4 171°; C3-C4-O5-C6 -165°; C4-O5-C6-Cl7 -72° | 0.000 |
| 2 | C1-S2-C3-C4 -30°; C3-C4-O5-C6 156°; C4-O5-C6-Cl7 -74° | 0.013 |
| 3 | C1-S2-C3-C4 38°; C3-C4-O5-C6 178°; C4-O5-C6-Cl7 -73° | 0.035 |
| 4 | C1-S2-C3-C4 126°; C3-C4-O5-C6 -17°; C4-O5-C6-Cl7 -67° | 0.071 |
| 5 | C1-S2-C3-C4 171°; C3-C4-O5-C6 -155°; C4-O5-C6-Cl7 -163° | 0.160 |

## SCC=C=CBr

| conformer | shape | energy above the lowest (eV) |
| --- | --- | --- |
| 1 | H7-S1-C2-C3 59°; S1-C2-C3-C4 -118° | 0.000 |
| 2 | H7-S1-C2-C3 -67°; S1-C2-C3-C4 -114° | 0.048 |
| 3 | H7-S1-C2-C3 -163°; S1-C2-C3-C4 -113° | 0.062 |